Calculated conformers (isolated molecules, atoms numbered as in the SMILES, hydrogens last, ±0.1 kcal/mol):

**CC#C/C=C/C=C\C=C\[S@](C)=O**

conformer	shape	ΔE (kcal/mol)
1	C4-C5-C6-C7 -179°; C6-C7-C8-C9 179°; C8-C9-S10-C11 119°	0.00
2	C4-C5-C6-C7 -180°; C6-C7-C8-C9 -179°; C8-C9-S10-C11 -122°	1.67
3	C4-C5-C6-C7 -180°; C6-C7-C8-C9 -178°; C8-C9-S10-C11 -121°	1.67
4	C4-C5-C6-C7 -173°; C6-C7-C8-C9 38°; C8-C9-S10-C11 119°	3.01
5	C4-C5-C6-C7 -37°; C6-C7-C8-C9 172°; C8-C9-S10-C11 120°	3.71

**CC#C\C=C/C=C/C=C/[S@](C)=O**

conformer	shape	ΔE (kcal/mol)
1	C4-C5-C6-C7 -180°; C6-C7-C8-C9 179°; C8-C9-S10-C11 118°	0.00
2	C4-C5-C6-C7 -180°; C6-C7-C8-C9 179°; C8-C9-S10-C11 118°	0.00
3	C4-C5-C6-C7 -180°; C6-C7-C8-C9 -179°; C8-C9-S10-C11 -121°	1.46
4	C4-C5-C6-C7 -180°; C6-C7-C8-C9 -19°; C8-C9-S10-C11 119°	2.84
5	C4-C5-C6-C7 -180°; C6-C7-C8-C9 21°; C8-C9-S10-C11 118°	2.92

**O=C(N[C@H]1[C@H]2CC[C@H]2[C@H](S)[C@@H]1C(F)(F)F)[C@@H]1CCO[C@@H]1O**

conformer	shape	ΔE (kcal/mol)
1	O1-C2-N3-C4 -2°; C2-N3-C4-C5 63°; C8-C9-S10-H31 -179°; C9-C11-C12-F13 163°; O1-C2-C16-C17 57°; hydrogen bond O21-H···O1 1.86 Å	0.00
2	O1-C2-N3-C4 -2°; C2-N3-C4-C5 59°; C8-C9-S10-H31 -179°; C9-C11-C12-F13 44°; O1-C2-C16-C17 50°; hydrogen bond O21-H···O1 1.91 Å	0.11
3	O1-C2-N3-C4 1°; C2-N3-C4-C5 71°; C8-C9-S10-H31 -48°; C9-C11-C12-F13 42°; O1-C2-C16-C17 -81°; hydrogen bond N3-H···O21 1.92 Å	0.25
4	O1-C2-N3-C4 2°; C2-N3-C4-C5 66°; C8-C9-S10-H31 57°; C9-C11-C12-F13 -75°; O1-C2-C16-C17 -82°; hydrogen bond N3-H···O21 1.92 Å	0.59
5	O1-C2-N3-C4 -2°; C2-N3-C4-C5 68°; C8-C9-S10-H31 -48°; C9-C11-C12-F13 161°; O1-C2-C16-C17 7°	2.33

**O=C(N[C@H]1[C@H]2CC[C@@H]2[C@@H](S)[C@@H]1C(F)(F)F)[C@H]1CCO[C@H]1O**

conformer	shape	ΔE (kcal/mol)
1	O1-C2-N3-C4 -2°; C2-N3-C4-C5 -175°; C8-C9-S10-H31 178°; C9-C11-C12-F13 55°; O1-C2-C16-C17 83°; hydrogen bond N3-H···O21 1.92 Å	0.00
2	O1-C2-N3-C4 1°; C2-N3-C4-C5 76°; C8-C9-S10-H31 178°; C9-C11-C12-F13 175°; O1-C2-C16-C17 -67°; hydrogen bond O21-H···O1 1.85 Å	0.46
3	O1-C2-N3-C4 9°; C2-N3-C4-C5 76°; C8-C9-S10-H31 42°; C9-C11-C12-F13 175°; O1-C2-C16-C17 117°; hydrogen bond N3-H···O21 2.02 Å	1.05
4	O1-C2-N3-C4 2°; C2-N3-C4-C5 178°; C8-C9-S10-H31 178°; C9-C11-C12-F13 -64°; O1-C2-C16-C17 -65°; hydrogen bond O21-H···O1 1.85 Å	1.20
5	O1-C2-N3-C4 -6°; C2-N3-C4-C5 -81°; C8-C9-S10-H31 56°; C9-C11-C12-F13 -65°; O1-C2-C16-C17 -39°; hydrogen bond O21-H···O1 2.29 Å	2.11

**CSc1cc(S(C)(=O)=O)nc(OC(=O)c2occ(N)c2CCO)n1**

conformer	shape	ΔE (kcal/mol)
1	C1-S2-C3-C4 180°; C4-C5-S6-C7 126°; N10-C11-O12-C13 -19°; C11-O12-C13-O14 126°; O12-C13-C15-O16 -12°; hydrogen bond O23-H···O8 2.02 Å	0.00
2	C1-S2-C3-C4 178°; C4-C5-S6-C7 -128°; N10-C11-O12-C13 -59°; C11-O12-C13-O14 -16°; O12-C13-C15-O16 178°; hydrogen bond N19-H···O23 2.19 Å	1.14
3	C1-S2-C3-C4 179°; C4-C5-S6-C7 -134°; N10-C11-O12-C13 -78°; C11-O12-C13-O14 -7°; O12-C13-C15-O16 -9°; hydrogen bond O23-H···O14 2.01 Å	2.03
4	C1-S2-C3-C4 -178°; C4-C5-S6-C7 134°; N10-C11-O12-C13 116°; C11-O12-C13-O14 -10°; O12-C13-C15-O16 -4°; hydrogen bond N19-H···O23 2.13 Å	2.22
5	C1-S2-C3-C4 179°; C4-C5-S6-C7 -132°; N10-C11-O12-C13 -69°; C11-O12-C13-O14 -9°; O12-C13-C15-O16 -4°	2.45

**C=CO[C@H](/C=C/C=O)c1ccc(C)cc1**

conformer	shape	ΔE (kcal/mol)
1	C1-C2-O3-C4 -3°; C2-O3-C4-C5 -163°; O3-C4-C5-C6 -134°; C5-C6-C7-O8 180°; O3-C4-C9-C10 -146°	0.00
2	C1-C2-O3-C4 -4°; C2-O3-C4-C5 -165°; O3-C4-C5-C6 127°; C5-C6-C7-O8 -180°; O3-C4-C9-C10 29°	0.14
3	C1-C2-O3-C4 5°; C2-O3-C4-C5 -81°; O3-C4-C5-C6 -7°; C5-C6-C7-O8 179°; O3-C4-C9-C10 51°	0.67
4	C1-C2-O3-C4 -172°; C2-O3-C4-C5 -172°; O3-C4-C5-C6 -2°; C5-C6-C7-O8 -180°; O3-C4-C9-C10 -139°	0.98
5	C1-C2-O3-C4 179°; C2-O3-C4-C5 -172°; O3-C4-C5-C6 -3°; C5-C6-C7-O8 179°; O3-C4-C9-C10 -133°	1.00